# Calculated reaction thermochemistry (isolated molecules, 298.15 K, ±0.4 to 0.9 kcal/mol)

reaction: heat of reaction (kcal/mol)
- COC(C)Br + ammonia (N) = COC(C)N + hydrogen bromide (Br): 3.2
- COC(C)Br + chlorine (ClCl) = COC(Br)CCl + hydrogen chloride (Cl): -26.3
- COC(C)Br = methyl vinyl ether (C=COC) + hydrogen bromide (Br): 18.9
- COC(C)Br + methane (C) = ethane (CC) + COCBr: 8.1
- COC(C)Br + hydrogen chloride (Cl) = COC(C)Cl + hydrogen bromide (Br): 1.6
- COC(C)Br + chlorine (ClCl) = CC(Br)OCCl + hydrogen chloride (Cl): -30.8
- O=[N+]([O-])c1ccc(CC(O)O)cc1 + nitric acid (O[N+](=O)[O-]) = O=[N+]([O-])c1ccc(CC(O)O)cc1[N+](=O)[O-] + water (O): -19.2
- O=[N+]([O-])c1ccc(CC(O)O)cc1 + 3 hydrogen ([H][H]) = Nc1ccc(CC(O)O)cc1 + 2 water (O): -109.2
- O=[N+]([O-])c1ccc(CC(O)O)cc1 = O=[N+]([O-])c1ccc(C=CO)cc1 + water (O): 13.9
- O=[N+]([O-])c1ccc(CC(O)O)cc1 + methane (C) = CC(O)O + Cc1ccc([N+](=O)[O-])cc1: 2.6
- O=[N+]([O-])c1ccc(CC(O)O)cc1 + nitric acid (O[N+](=O)[O-]) = O=[N+]([O-])c1ccc(CC(O)O)c([N+](=O)[O-])c1 + water (O): -25.4
- O=[N+]([O-])c1ccc(CC(O)O)cc1 = O=C(O)Cc1ccc([N+](=O)[O-])cc1 + hydrogen ([H][H]): 4.2
- O=[N+]([O-])c1ccc(CC(O)O)cc1 + chlorine (ClCl) = O=[N+]([O-])c1ccc(C(Cl)C(O)O)cc1 + hydrogen chloride (Cl): -27.3
- O=[N+]([O-])c1ccc(CC(O)O)cc1 + chlorine (ClCl) = O=[N+]([O-])c1ccc(CC(O)(O)Cl)cc1 + hydrogen chloride (Cl): -33.7
- ClPCBr + hydrogen chloride (Cl) = ClCPCl + hydrogen bromide (Br): 3.1
- ClPCBr + chlorine (ClCl) = ClPC(Cl)Br + hydrogen chloride (Cl): -24.3
- ClPCBr + ammonia (N) = NCPCl + hydrogen bromide (Br): 4.0
- CCCC#CCBr + chlorine (ClCl) = CCCC#CC(Cl)Br + hydrogen chloride (Cl): -23.5
- CCCC#CCBr + chlorine (ClCl) = CC(Cl)CC#CCBr + hydrogen chloride (Cl): -31.2
- CCCC#CCBr + hydrogen ([H][H]) = CCCC=CCBr: -41.2
- CCCC#CCBr + methane (C) = ethane (CC) + CCC#CCBr: 3.2
- CCCC#CCBr + hydrogen chloride (Cl) = CCCC#CCCl + hydrogen bromide (Br): 2.9
- CCCC#CCBr + ammonia (N) = CCCC#CCN + hydrogen bromide (Br): 3.9
- C=CCB(C)C + chlorine (ClCl) = C=CCB(C)CCl + hydrogen chloride (Cl): -26.4
- C=CCB(C)C + hydrogen chloride (Cl) = CB(C)CCCCl: -14.2
- C=CCB(C)C + methane (C) = ethylene (C=C) + CCB(C)C: 6.4
- C=CCB(C)C + water (O) = CB(C)CC(C)O: -11.8
- C=CCB(C)C + hydrogen bromide (Br) = CB(C)CCCBr: -16.4
- C=CCB(C)C + water (O) = CB(C)CCCO: -11.6
- C=CCB(C)C + hydrogen bromide (Br) = CB(C)CC(C)Br: -19.7
- C=CCB(C)C + hydrogen ([H][H]) = CCCB(C)C: -28.9
- O=C(OCCCO)OCB(O)O + chlorine (ClCl) = O=C(OCCC(O)Cl)OCB(O)O + hydrogen chloride (Cl): -34.5
- O=C(OCCCO)OCB(O)O + water (O) = O=C(O)OCB(O)O + OCCCO: 3.1
- O=C(OCCCO)OCB(O)O = C=CCOC(=O)OCB(O)O + water (O): 9.9
- O=C(OCCCO)OCB(O)O = O=CCCOC(=O)OCB(O)O + hydrogen ([H][H]): 17.4
- O=C(OCCCO)OCB(O)O + chlorine (ClCl) = O=C(OCCCO)OC(Cl)B(O)O + hydrogen chloride (Cl): -27.5
- O=C(OCCCO)OCB(O)O + methane (C) = 1-propanol (CCCO) + COC(=O)OCB(O)O: 5.6
- O=C(OCCCO)OCB(O)O + methane (C) = CCCOC(=O)OCB(O)O + methanol (CO): 5.5
- O=C(OCCCO)OCB(O)O + water (O) = O=C(O)OCCCO + OCB(O)O: 2.3
- C#Cc1ccc(C(C)(C)C)cn1 + nitric acid (O[N+](=O)[O-]) = C#Cc1cc([N+](=O)[O-])c(C(C)(C)C)cn1 + water (O): -21.9
- C#Cc1ccc(C(C)(C)C)cn1 + nitric acid (O[N+](=O)[O-]) = C#Cc1ncc(C(C)(C)C)cc1[N+](=O)[O-] + water (O): -24.4
- C#Cc1ccc(C(C)(C)C)cn1 + chlorine (ClCl) = C#Cc1ncc(C(C)(C)C)cc1Cl + hydrogen chloride (Cl): -27.9
- C#Cc1ccc(C(C)(C)C)cn1 + chlorine (ClCl) = C#Cc1ccc(C(C)(C)CCl)cn1 + hydrogen chloride (Cl): -28.1
- C#Cc1ccc(C(C)(C)C)cn1 + chlorine (ClCl) = C#Cc1ccc(C(C)(C)C)c(Cl)n1 + hydrogen chloride (Cl): -27.3
- C#Cc1ccc(C(C)(C)C)cn1 + hydrogen ([H][H]) = C=Cc1ccc(C(C)(C)C)cn1: -43.9
- C#Cc1ccc(C(C)(C)C)cn1 + methane (C) = C#Cc1ccc(C(C)C)cn1 + ethane (CC): 3.7
- N#CCNC(=O)CCN + methane (C) = acetonitrile (CC#N) + CNC(=O)CCN: 0.1
- N#CCNC(=O)CCN + methane (C) = hydrogen cyanide (C#N) + CCNC(=O)CCN: 6.3
- N#CCNC(=O)CCN + water (O) = NCCC(=O)NCC(N)=O: -22.6
- N#CCNC(=O)CCN + chlorine (ClCl) = N#CCNC(=O)CC(N)Cl + hydrogen chloride (Cl): -33.2
- N#CCNC(=O)CCN + chlorine (ClCl) = N#CC(Cl)NC(=O)CCN + hydrogen chloride (Cl): -26.2
- N#CCNC(=O)CCN + water (O) = N#CCN + NCCC(=O)O: 5.2
- CSCOC(=O)C(O)F + methane (C) = CSCOC(C)=O + OCF: 2.0
- CSCOC(=O)C(O)F + water (O) = CSCO + O=C(O)C(O)F: 2.4
- CSCOC(=O)C(O)F = CSCOC(=O)C(=O)F + hydrogen ([H][H]): 16.8
- CSCOC(=O)C(O)F + chlorine (ClCl) = O=C(OCSCCl)C(O)F + hydrogen chloride (Cl): -26.2
- CSCOC(=O)C(O)F + hydrogen peroxide (OO) = CS(=O)COC(=O)C(O)F + water (O): -48.4
- CSCOC(=O)C(O)F + chlorine (ClCl) = CSC(Cl)OC(=O)C(O)F + hydrogen chloride (Cl): -25.4
- CSCOC(=O)C(O)F + methane (C) = CC(O)F + CSCOC=O: 3.3
- CSc1cc(-c2ccccc2)n[nH]1 + nitric acid (O[N+](=O)[O-]) = CSc1[nH]nc(-c2ccccc2)c1[N+](=O)[O-] + water (O): -24.5
- CSc1cc(-c2ccccc2)n[nH]1 + chlorine (ClCl) = ClCSc1cc(-c2ccccc2)n[nH]1 + hydrogen chloride (Cl): -27.2
- CSc1cc(-c2ccccc2)n[nH]1 + hydrogen peroxide (OO) = CS(=O)c1cc(-c2ccccc2)n[nH]1 + water (O): -49.2
- CSc1cc(-c2ccccc2)n[nH]1 + chlorine (ClCl) = CSc1[nH]nc(-c2ccccc2)c1Cl + hydrogen chloride (Cl): -25.9
- CSc1cc(-c2ccccc2)n[nH]1 + nitric acid (O[N+](=O)[O-]) = CSc1cc(-c2cccc([N+](=O)[O-])c2)n[nH]1 + water (O): -31.1
- CSc1cc(-c2ccccc2)n[nH]1 + chlorine (ClCl) = CSc1cc(-c2cccc(Cl)c2)n[nH]1 + hydrogen chloride (Cl): -29.6
- COc1cccc(NCC2CC2)c1 + hydrogen ([H][H]) = CCCCNc1cccc(OC)c1: -35.1
- COc1cccc(NCC2CC2)c1 + hydrogen ([H][H]) = COc1cccc(NCC(C)C)c1: -37.4
- COc1cccc(NCC2CC2)c1 + nitric acid (O[N+](=O)[O-]) = COc1ccc([N+](=O)[O-])c(NCC2CC2)c1 + water (O): -34.4
- COc1cccc(NCC2CC2)c1 + chlorine (ClCl) = COc1cccc(NCC2CC2)c1Cl + hydrogen chloride (Cl): -28.9
- COc1cccc(NCC2CC2)c1 + nitric acid (O[N+](=O)[O-]) = COc1cc(NCC2CC2)cc([N+](=O)[O-])c1 + water (O): -31.8
- COc1cccc(NCC2CC2)c1 + chlorine (ClCl) = COc1cccc(NC(Cl)C2CC2)c1 + hydrogen chloride (Cl): -34.0
- COc1cccc(NCC2CC2)c1 + chlorine (ClCl) = COc1ccc(Cl)c(NCC2CC2)c1 + hydrogen chloride (Cl): -30.6
- COc1cccc(NCC2CC2)c1 + chlorine (ClCl) = COc1cccc(NCC2(Cl)CC2)c1 + hydrogen chloride (Cl): -29.9
- C=Cc1ccncc1S + nitric acid (O[N+](=O)[O-]) = C=Cc1c(S)cncc1[N+](=O)[O-] + water (O): -23.1
- C=Cc1ccncc1S + water (O) = OCCc1ccncc1S: -8.4
- C=Cc1ccncc1S + chlorine (ClCl) = C=Cc1c(S)cncc1Cl + hydrogen chloride (Cl): -26.0
- C=Cc1ccncc1S + hydrogen chloride (Cl) = Sc1cnccc1CCCl: -13.6
- C=Cc1ccncc1S + 1,3-butadiene (C=CC=C) = Sc1cnccc1C1CC=CCC1: -38.3
- C=Cc1ccncc1S + hydrogen chloride (Cl) = CC(Cl)c1ccncc1S: -14.4
- C=Cc1ccncc1S + hydrogen ([H][H]) = CCc1ccncc1S: -29.6
- C=Cc1ccncc1S + water (O) = CC(O)c1ccncc1S: -10.0